Bond strengths (computed, isolated molecules, 298.15 K, from a machine-learned potential, ±2 kJ/mol)

CN(C)c1ncnnc1Cl

bond	radicals formed	bond dissociation enthalpy (kJ/mol)
C-N	methyl radical, [CH3] + C[N]c1ncnnc1Cl	323.7
C-Cl	CN(C)c1[c]nncn1 + chlorine atom, [Cl]	351.2
C-H	[CH2]N(C)c1ncnnc1Cl + hydrogen atom, [H]	386.3
C-N	C[N]C + Clc1[c]ncnn1	404.6
C-H	CN(C)c1n[c]nnc1Cl + hydrogen atom, [H]	459.8

CC(=O)CC(=O)C=CCBr

bond	radicals formed	bond dissociation enthalpy (kJ/mol)
C-Br	[CH2]C=CC(=O)CC(C)=O + bromine atom, [Br]	221.6
C-C	acetyl radical, C[C]=O + [CH2]C(=O)C=CCBr	323.7
C-C	[CH2]C(C)=O + O=[C]C=CCBr	326.8
C-H	CC(=O)CC(=O)C=C[CH]Br + hydrogen atom, [H]	348.8
C-C	methyl radical, [CH3] + O=[C]CC(=O)C=CCBr	360.7
C-H	CC(=O)[CH]C(=O)C=CCBr + hydrogen atom, [H]	386.0
C-H	[CH2]C(=O)CC(=O)C=CCBr + hydrogen atom, [H]	402.1
C-C	CC(=O)C[C]=O + [CH]=CCBr	409.3
C-C	[CH]=CC(=O)CC(C)=O + [CH2]Br	422.3
C-H	CC(=O)CC(=O)C=[C]CBr + hydrogen atom, [H]	463.4
C-H	CC(=O)CC(=O)[C]=CCBr + hydrogen atom, [H]	464.8